Calculated positions (pm) and forces (nN, ±0.014), distorted molecules. Atoms in the order of the SMILES, hydrogens last

CN(C)[C@H]1NC(=O)[C@H]1Cl

Energy above the relaxed shape: 474 zJ

Positions:
C1 30.4 -152.1 -64.5
N2 -68.6 -47.2 -50.6
C3 -94.4 8.9 -175.6
C4 -57.6 54.6 35.3
N5 -30.3 -2.9 184.2
C6 76.5 63.2 200.7
O7 152.9 58.3 304.2
C8 76.8 130.1 82.6
Cl9 214.1 129.1 -43.2
H10 74.4 -185.8 36.5
H11 7.8 -240.1 -126.6
H12 127.9 -123.4 -121.3
H13 -128.3 -78.0 -250.6
H14 -186.7 80.0 -184.1
H15 -6.9 72.5 -226.0
H16 -149.4 108.3 37.7
H17 -84.2 -66.3 225.4
H18 53.7 242.7 87.5

Forces:
C1 6.414 -0.904 1.311
N2 0.318 -3.742 -3.580
C3 -3.134 1.330 -9.232
C4 3.555 -0.621 10.205
N5 -4.461 2.316 -8.851
C6 9.860 -3.555 15.507
O7 -2.891 1.156 -5.368
C8 -0.803 9.677 -12.376
Cl9 -1.272 -0.416 2.206
H10 -1.863 0.670 -2.273
H11 -1.993 0.615 0.981
H12 -2.392 0.657 1.443
H13 1.749 2.931 2.225
H14 2.406 -1.852 1.350
H15 -2.336 -2.495 1.738
H16 -0.472 1.632 -0.328
H17 -3.504 -4.704 4.508
H18 0.817 -2.694 0.535

C=C[C@H](C=O)/C=C/CCl

Energy above the relaxed shape: 71 zJ

Positions:
C1 -253.5 -111.3 -9.1
C2 -117.7 -114.7 -6.0
C3 -26.3 -35.0 -95.0
C4 42.1 -141.9 -191.5
O5 160.3 -149.6 -203.7
C6 73.9 48.2 -27.3
C7 61.6 93.8 101.3
C8 164.8 177.7 164.1
Cl9 97.3 333.4 204.4
H10 -302.5 -46.4 -83.0
H11 -312.2 -167.5 57.2
H12 -70.2 -174.7 75.2
H13 -89.1 19.1 -163.4
H14 -26.9 -202.5 -243.0
H15 163.9 76.0 -89.2
H16 -24.0 63.4 158.4
H17 252.7 199.9 90.3
H18 205.5 137.5 255.8

Forces:
C1 3.065 1.822 -2.293
C2 -1.472 -0.302 2.095
C3 -0.142 -3.855 -1.234
C4 0.102 3.798 3.150
O5 1.414 -0.594 -0.524
C6 1.775 2.236 1.820
C7 0.781 -1.919 -3.622
C8 3.361 0.329 -2.551
Cl9 -0.758 1.820 0.646
H10 0.113 -0.650 0.671
H11 -1.037 -1.021 1.116
H12 -0.370 0.675 -1.362
H13 -0.575 1.116 -0.597
H14 -1.718 -1.780 -1.456
H15 -1.620 -0.430 1.317
H16 -0.421 0.137 0.493
H17 -2.558 -1.038 2.166
H18 0.061 -0.345 0.166